**Computed enthalpies of homolysis of NCN1CCC(F)C1 (isolated molecules, 298.15 K, machine-learned potential, ±1.9 kJ/mol)**

| bond | radicals formed | enthalpy of homolysis (kJ/mol) |
| --- | --- | --- |
| C-N | [CH2]N + FC1CC[N]C1 | 307 |
| C-N | [NH2] + [CH2]N1CCC(F)C1 | 335 |
| C-H | NCN1[CH]C(F)CC1 + [H] | 366 |
| C-H | NCN1[CH]CC(F)C1 + [H] | 381 |
| C-H | N[CH]N1CCC(F)C1 + [H] | 386 |
| C-H | NCN1C[CH]C(F)C1 + [H] | 414 |
| C-H | NCN1CC[C](F)C1 + [H] | 415 |
| N-H | [NH]CN1CCC(F)C1 + [H] | 421 |
| C-F | NCN1C[CH]CC1 + [F] | 471 |